Bonds broken and formed (computed, gas phase, 298.15 K, bond dissociation enthalpies in kJ/mol, from a machine-learned potential, ±2 kJ/mol)

CC(=O)CN=CCN + F → CC(=O)CN=CF + CN: ΔH 36 kJ/mol
  broken: C-C in CC(=O)CN=CCN 352, F-H in F 570
  formed: C-F in CC(=O)CN=CF 498, C-H in CN 388